Calculated positions (Å), relaxed positions (Å), forces (eV/Å, ±0.009) and work on the way back, half of force times distance (eV), distorted molecules. Atoms in the order of the SMILES, hydrogens last

## CC(C)/C=C/[C@@H](C=O)c1ccc(F)cc1

C1: at (3.653, -0.866, 1.739); relaxed (3.653, -0.866, 1.739); force (-0.020, -0.008, 0.017); work (0.000)
C2: at (2.592, 0.176, 1.390); relaxed (2.592, 0.176, 1.390); force (0.014, 0.007, -0.009); work (0.000)
C3: at (3.248, 1.450, 0.861); relaxed (3.248, 1.450, 0.861); force (0.005, -0.008, 0.006); work (0.000)
C4: at (1.634, -0.377, 0.380); relaxed (1.634, -0.377, 0.380); force (-0.028, -0.005, 0.008); work (0.000)
C5: at (0.321, -0.515, 0.568); relaxed (0.321, -0.515, 0.568); force (0.038, 0.029, 0.017); work (0.000)
C6: at (-0.614, -1.099, -0.448); relaxed (-0.614, -1.099, -0.448); force (0.020, 0.188, 0.039); work (0.000)
C7: at (-1.239, -2.347, 0.144); relaxed (-1.239, -2.347, 0.144); force (-0.046, -0.060, -0.025); work (0.000)
O8: at (-1.203, -3.437, -0.371); relaxed (-1.203, -3.437, -0.371); force (0.013, 0.072, 0.027); work (0.000)
C9: at (-1.738, -0.159, -0.863); relaxed (-1.738, -0.159, -0.863); force (-0.774, -2.040, -0.972); work (0.000)
C10: at (-2.797, -0.658, -1.626); relaxed (-2.797, -0.658, -1.626); force (-0.096, -0.432, -0.162); work (0.000)
C11: at (-3.831, 0.169, -2.044); relaxed (-3.831, 0.169, -2.044); force (0.015, -0.041, -0.008); work (0.000)
C12: at (-3.792, 1.505, -1.686); relaxed (-3.792, 1.505, -1.686); force (-0.359, 0.235, -0.165); work (0.000)
F13: at (-4.786, 2.313, -2.086); relaxed (-4.786, 2.313, -2.086); force (-0.059, -0.025, -0.038); work (0.000)
C14: at (-2.762, 2.035, -0.934); relaxed (-2.762, 2.035, -0.934); force (-2.040, 0.694, -1.044); work (0.000)
C15: at (-1.817, 1.150, -0.580); relaxed (-1.735, 1.191, -0.523); force (5.095, 2.454, 3.640); work (0.363)
H16: at (4.356, -0.468, 2.472); relaxed (4.356, -0.468, 2.472); force (-0.003, -0.007, -0.005); work (0.000)
H17: at (3.200, -1.768, 2.149); relaxed (3.200, -1.768, 2.149); force (0.013, 0.014, -0.008); work (0.000)
H18: at (4.218, -1.146, 0.849); relaxed (4.218, -1.146, 0.849); force (0.006, -0.002, -0.001); work (0.000)
H19: at (2.029, 0.420, 2.294); relaxed (2.029, 0.420, 2.294); force (-0.003, 0.001, 0.004); work (0.000)
H20: at (3.956, 1.849, 1.588); relaxed (3.956, 1.849, 1.588); force (-0.002, 0.000, -0.004); work (0.000)
H21: at (3.795, 1.242, -0.060); relaxed (3.795, 1.242, -0.060); force (0.002, -0.003, 0.002); work (0.000)
H22: at (2.506, 2.217, 0.646); relaxed (2.506, 2.217, 0.646); force (-0.012, 0.007, -0.005); work (0.000)
H23: at (2.065, -0.681, -0.572); relaxed (2.065, -0.681, -0.572); force (0.002, 0.000, -0.005); work (0.000)
H24: at (-0.114, -0.213, 1.516); relaxed (-0.114, -0.213, 1.516); force (-0.004, -0.001, -0.004); work (0.000)
H25: at (-0.053, -1.410, -1.331); relaxed (-0.053, -1.410, -1.331); force (-0.022, 0.016, 0.004); work (0.000)
H26: at (-1.757, -2.192, 1.109); relaxed (-1.757, -2.192, 1.109); force (0.010, 0.000, -0.001); work (0.000)
H27: at (-2.812, -1.704, -1.902); relaxed (-2.812, -1.704, -1.902); force (-0.056, -0.025, -0.046); work (0.000)
H28: at (-4.653, -0.206, -2.635); relaxed (-4.653, -0.206, -2.635); force (0.003, 0.009, 0.004); work (0.000)
H29: at (-2.769, 3.085, -0.679); relaxed (-2.769, 3.085, -0.679); force (0.165, -0.120, 0.069); work (0.000)
H30: at (-0.918, 1.597, 0.057); relaxed (-0.918, 1.597, 0.057); force (-1.878, -0.946, -1.333); work (0.000)

Sum of the work: 0.363 eV. Energy above the relaxed shape: 0.380 eV

## CO[C@@H]1O[C@H]1[S@@](C)=O

C1: at (-0.470, 0.732, 2.826); relaxed (-0.596, 0.765, 2.900); force (-6.315, 1.229, 5.959); work (0.639)
O2: at (-1.006, 0.074, 1.834); relaxed (-1.101, 0.026, 1.791); force (-1.600, -1.763, -1.659); work (0.154)
C3: at (-0.081, -0.095, 0.957); relaxed (-0.151, -0.169, 0.838); force (-3.465, -0.648, -7.619); work (0.599)
O4: at (0.164, 0.786, -0.181); relaxed (0.020, 0.874, -0.131); force (-0.274, 3.480, 0.722); work (0.191)
C5: at (-0.571, -0.284, -0.488); relaxed (-0.584, -0.351, -0.533); force (2.619, -3.743, 1.272); work (0.080)
S6: at (0.517, -1.556, -1.512); relaxed (0.400, -1.425, -1.602); force (-6.810, 2.004, -3.182); work (0.673)
C7: at (0.656, -0.277, -2.856); relaxed (0.613, -0.186, -2.882); force (-6.739, 4.787, 5.733); work (0.288)
O8: at (1.790, -1.547, -0.975); relaxed (1.715, -1.598, -0.945); force (6.004, -0.253, 3.124); work (-0.172)
H9: at (-1.342, 0.713, 3.621); relaxed (-1.400, 0.825, 3.624); force (1.604, 0.508, -1.017); work (-0.020)
H10: at (-0.341, 1.684, 2.608); relaxed (-0.303, 1.767, 2.588); force (0.761, 4.625, -1.120); work (0.218)
H11: at (0.284, 0.435, 3.386); relaxed (0.261, 0.253, 3.343); force (4.074, -2.578, 1.611); work (0.153)
H12: at (0.773, -0.522, 1.089); relaxed (0.790, -0.600, 1.166); force (5.000, -2.666, 2.012); work (0.224)
H13: at (-1.610, -0.348, -0.630); relaxed (-1.639, -0.308, -0.782); force (-1.302, 0.591, -0.585); work (0.075)
H14: at (-0.496, 0.091, -3.307); relaxed (-0.358, 0.063, -3.307); force (3.211, -1.152, 1.473); work (0.238)
H15: at (1.147, -0.581, -3.602); relaxed (1.255, -0.624, -3.641); force (4.088, -2.574, -5.626); work (0.386)
H16: at (1.134, 0.654, -2.323); relaxed (1.082, 0.686, -2.430); force (-0.859, -1.848, -1.095); work (0.051)

Sum of the work: 3.776 eV. Energy above the relaxed shape: 3.851 eV

## N#C[C@@H]1NC(=O)[C@@H]1F

N1: at (-0.582, -0.513, 2.840); relaxed (-0.626, -0.545, 2.798); force (-0.044, 0.434, -1.645); work (0.029)
C2: at (-0.622, -0.245, 1.701); relaxed (-0.664, -0.292, 1.671); force (0.039, -0.965, 2.554); work (-0.016)
C3: at (-0.730, 0.061, 0.287); relaxed (-0.741, 0.012, 0.241); force (-3.484, -5.118, 1.442); work (0.111)
N4: at (-0.125, -1.062, -0.595); relaxed (-0.165, -1.000, -0.635); force (-0.240, 2.816, 0.172); work (0.089)
C5: at (0.898, -0.184, -1.117); relaxed (0.921, -0.258, -1.038); force (2.761, -4.807, 1.001); work (0.249)
O6: at (1.932, -0.538, -1.759); relaxed (1.873, -0.494, -1.719); force (-4.263, 2.382, 2.061); work (0.219)
C7: at (0.287, 0.911, -0.086); relaxed (0.375, 0.974, -0.277); force (2.310, 4.347, -12.084); work (1.393)
F8: at (1.155, 1.473, 0.598); relaxed (1.191, 1.491, 0.671); force (3.430, 1.966, 5.010); work (0.262)
H9: at (-1.827, 0.215, 0.143); relaxed (-1.756, 0.307, -0.015); force (1.024, 0.472, -0.557); work (0.102)
H10: at (-0.403, -2.025, -0.646); relaxed (-0.409, -1.966, -0.778); force (0.014, -0.262, -0.376); work (0.017)
H11: at (0.179, 1.704, -1.041); relaxed (0.001, 1.770, -0.917); force (-1.547, -1.264, 2.422); work (0.246)

Sum of the work: 2.701 eV. Energy above the relaxed shape: 2.679 eV